Enthalpies of isomers, calculated (gas phase, 298.15 K)

C12H15N (±1 kJ/mol)

isomer	enthalpy above the lowest of these (kJ/mol)
C=CCC/C=C\c1ccc(N)cc1	8
C=CCC/C=C/c1ccc(N)cc1	0

C6H12N2O3 (±0.9 kJ/mol)

isomer	enthalpy above the lowest of these (kJ/mol)
CO/C(CCO)=N/CC(N)=O	0
CO/C(CCO)=N\CC(N)=O	6

C16H19NO (±3 kJ/mol)

isomer	enthalpy above the lowest of these (kJ/mol)
CC(=O)Nc1cccc2ccc(C(C)(C)C)cc12	0
Nc1ccc(C[C@@H](CO)Cc2ccccc2)cc1	88
COc1ccc(-c2cccc(CN(C)C)c2)cc1	171
CN(C)COc1cccc(Cc2ccccc2)c1	163
COc1ccc([C@@H](c2ccccc2)N(C)C)cc1	185
COc1ccc(-c2cccnc2C(C)(C)C)cc1	138
CC(C)(C)[C@@H]1CC[C@@H](c2ccc(C#N)cc2)C1=O	87
CN(C)c1cccc(OCCc2ccccc2)c1	172